Calculated positions (Å), a relaxed molecule. Atoms in the order of the SMILES, hydrogens last

atom x y z
C1 -0.990 1.964 -2.265
C2 -0.861 0.805 -1.295
C3 -0.354 1.224 0.063
O4 -0.065 2.370 0.324
C5 -0.267 0.145 1.130
N6 0.305 -1.093 0.632
C7 0.116 -2.165 1.593
C8 1.720 -0.912 0.357
H9 -0.029 2.453 -2.411
H10 -1.680 2.715 -1.885
H11 -1.352 1.615 -3.230
H12 -1.817 0.296 -1.142
H13 -0.194 0.028 -1.673
H14 -1.290 -0.058 1.460
H15 0.288 0.560 1.983
H16 0.592 -1.947 2.562
H17 0.545 -3.084 1.200
H18 -0.949 -2.323 1.760
H19 2.134 -1.834 -0.047
H20 2.285 -0.640 1.261
H21 1.864 -0.121 -0.379

Bonds of each atom but hydrogen, with their lengths:
C1: C2 1.517, H9 1.088, H10 1.088, H11 1.088
C2: C1 1.517, C3 1.509, H12 1.094, H13 1.092
C3: C2 1.509, O4 1.210, C5 1.520
O4: C3 1.210
C5: C3 1.520, N6 1.452, H14 1.094, H15 1.099
N6: C5 1.452, C7 1.452, C8 1.453
C7: N6 1.452, H16 1.101, H17 1.088, H18 1.090
C8: N6 1.453, H19 1.088, H20 1.100, H21 1.090

Double bond: C3=O4

SMILES: CCC(=O)CN(C)C